Bond lengths and angles (calculated, isolated molecules, atoms numbered as in the SMILES, hydrogens last)

N#CCSc1c(N)ccc(/C=N/O)c1[N+](=O)[O-]

| bond | length (Å) |
| --- | --- |
| N1#C2 | 1.157 |
| C2-C3 | 1.458 |
| C3-S4 | 1.823 |
| S4-C5 | 1.764 |
| C5:C6 | 1.405 |
| C6-N7 | 1.370 |
| C6:C8 | 1.409 |
| C8:C9 | 1.374 |
| C9:C10 | 1.405 |
| C10-C11 | 1.461 |
| C11=N12 | 1.278 |
| N12-O13 | 1.394 |
| C10:C14 | 1.385 |
| C14-N15 | 1.469 |
| N15=O16 | 1.218 |
| N15-O17 | 1.224 |
| C14:C5 | 1.398 |

| angle | value (degrees) |
| --- | --- |
| N1-C2-C3 | 177.4 |
| C2-C3-S4 | 111.6 |
| C3-S4-C5 | 100.2 |
| S4-C5-C6 | 120.7 |
| S4-C5-C14 | 121.0 |
| C6-C5-C14 | 118.2 |
| C5-C6-N7 | 121.8 |
| C5-C6-C8 | 118.3 |
| N7-C6-C8 | 119.9 |
| C6-C8-C9 | 121.5 |
| C8-C9-C10 | 121.5 |
| C9-C10-C11 | 122.0 |
| C9-C10-C14 | 116.1 |
| C11-C10-C14 | 121.9 |

O=C[C@@H]1CNCCC[C@H]1NC(=O)c1ccccc1

| bond | length (Å) |
| --- | --- |
| O1=C2 | 1.210 |
| C2-C3 | 1.507 |
| C3-C4 | 1.540 |
| C4-N5 | 1.451 |
| N5-C6 | 1.457 |
| C6-C7 | 1.526 |
| C7-C8 | 1.528 |
| C8-C9 | 1.530 |
| C9-N10 | 1.460 |
| N10-C11 | 1.358 |
| C11=O12 | 1.224 |
| C11-C13 | 1.497 |
| C13:C14 | 1.395 |
| C14:C15 | 1.390 |
| C15:C16 | 1.390 |
| C16:C17 | 1.392 |
| C17:C18 | 1.388 |
| C9-C3 | 1.531 |
| C18:C13 | 1.394 |

| angle | value (degrees) |
| --- | --- |
| O1-C2-C3 | 125.0 |
| C2-C3-C4 | 109.6 |
| C2-C3-C9 | 110.3 |
| C4-C3-C9 | 115.6 |
| C3-C4-N5 | 117.2 |
| C4-N5-C6 | 114.9 |
| N5-C6-C7 | 117.4 |
| C6-C7-C8 | 115.1 |
| C7-C8-C9 | 112.0 |
| C8-C9-N10 | 112.3 |
| C8-C9-C3 | 115.1 |
| N10-C9-C3 | 109.7 |
| C9-N10-C11 | 121.9 |
| N10-C11-O12 | 122.4 |